Isomers (calculated, gas phase, 298.15 K)

C6H5F3N2 (±0.02 eV)

isomer: enthalpy above the lowest of these (eV)
- C=Cc1nc(C(F)(F)F)c[nH]1: 0.719
- Nc1ccc(C(F)(F)F)nc1: 0.286
- Nc1cccc(C(F)(F)F)n1: 0.010
- Nc1ccc(C(F)(F)F)cn1: 0.000

C10H14O (±0.02 eV)

- CC#C/C=C/OCC1CCC1: 3.398
- C#CCC(=C=O)CC(C)(C)C: 2.660
- C=CC/C=C/C(=O)CC(=C)C: 1.846
- O=C[C@@H]1C=CCC[C@H]1C1CC1: 1.630
- C=CC[C@@H]1C=CCC[C@H]1C=O: 1.359
- Cc1ccc(CCO)cc1C: 0.000

C8H20N2P2 (±0.01 eV)

- CP(C)[C@H]1CN[C@@H](P(C)C)NC1: 0.088
- CP(C)[C@H]1CN[C@H](P(C)C)NC1: 0.000

C11H16N2O (±0.01 eV)

- CN(C)C/C(O)=C\c1ccc(N)cc1: 0.098
- CN(C)C/C(O)=C/c1ccc(N)cc1: 0.000

C9H13F3O (±0.01 eV)

- COC[C@@H]1CCC=C[C@@H]1C(F)(F)F: 0.044
- COC[C@@H]1CCC=C[C@H]1C(F)(F)F: 0.000

C8H16N2S (±0.009 eV)

- CC[C@@H]1C[C@H]2CNCN[C@@H]2S1: 0.146
- CC[C@@H]1C[C@@H]2CNCN[C@H]2S1: 0.080
- CC[C@@H]1C[C@H]2CNCN[C@H]2S1: 0.018
- CC[C@@H]1C[C@@H]2CNCN[C@@H]2S1: 0.000

C2H6ClNSi (±0.007 eV)

- [SiH3][N@@]1C[C@@H]1Cl: 0.012
- [SiH3][N@@]1C[C@H]1Cl: 0.000

C9H9NOS (±0.01 eV)

- C[S@@](=O)[C@@H]1C=C1c1ccncc1: 0.035
- C[S@@](=O)[C@H]1C=C1c1ccncc1: 0.000